# Reaction enthalpies from bond strengths, computed (gas phase, 298.15 K, bond dissociation enthalpies in kJ/mol, machine-learned potential, ±1.8 kJ/mol)

FC(F)CP + hydrogen fluoride (F) -> fluorine (FF) + FCCP
Broken: F-C in FC(F)CP 501.1, F-H in hydrogen fluoride (F) 570.3
Formed: F-F in fluorine (FF) 160.4, C-H in FCCP 412.6
ΔH = 1071.4 - 573.0 = 498.4 kJ/mol